Conformers (computed, gas phase, atoms numbered as in the SMILES, hydrogens last, machine-learned potential, ±0.1 kcal/mol)

**CC(=O)OCC=C=CN**

conformer,shape,ΔE (kcal/mol)
1,C1-C2-O4-C5 -174°; C2-O4-C5-C6 75°; O4-C5-C6-C7 -9°; C7-C8-N9-H17 150°,0.00
2,C1-C2-O4-C5 -179°; C2-O4-C5-C6 78°; O4-C5-C6-C7 115°; C7-C8-N9-H17 -142°,0.63
3,C1-C2-O4-C5 179°; C2-O4-C5-C6 -79°; O4-C5-C6-C7 -116°; C7-C8-N9-H17 -143°,0.63
4,C1-C2-O4-C5 174°; C2-O4-C5-C6 -83°; O4-C5-C6-C7 8°; C7-C8-N9-H17 19°,0.96
5,C1-C2-O4-C5 180°; C2-O4-C5-C6 176°; O4-C5-C6-C7 125°; C7-C8-N9-H17 17°,1.08

**C[C@@H](N)c1nnoc1[N+](=O)[O-]**

conformer,shape,ΔE (kcal/mol)
1,C1-C2-N3-H16 65°; C1-C2-C4-N5 -84°; O7-C8-N9-O10 -8°,0.00
2,C1-C2-N3-H16 65°; C1-C2-C4-N5 112°; O7-C8-N9-O10 177°; hydrogen bond N3-H···O10 2.27 Å,0.50
3,C1-C2-N3-H16 -166°; C1-C2-C4-N5 -15°; O7-C8-N9-O10 -173°,0.68
4,C1-C2-N3-H16 59°; C1-C2-C4-N5 -82°; O7-C8-N9-O10 171°,0.80
5,C1-C2-N3-H16 46°; C1-C2-C4-N5 100°; O7-C8-N9-O10 -167°; hydrogen bond N3-H···O10 2.24 Å,1.10

**C=CCc1cccc(/C=C/CC#N)c1**

conformer,shape,ΔE (kcal/mol)
1,C1-C2-C3-C4 119°; C2-C3-C4-C5 127°; C7-C8-C9-C10 -174°; C9-C10-C11-C12 -1°,0.00
2,C1-C2-C3-C4 0°; C2-C3-C4-C5 87°; C7-C8-C9-C10 -10°; C9-C10-C11-C12 0°,0.02
3,C1-C2-C3-C4 118°; C2-C3-C4-C5 121°; C7-C8-C9-C10 2°; C9-C10-C11-C12 0°,0.07
4,C1-C2-C3-C4 119°; C2-C3-C4-C5 111°; C7-C8-C9-C10 -5°; C9-C10-C11-C12 0°,0.11
5,C1-C2-C3-C4 -2°; C2-C3-C4-C5 94°; C7-C8-C9-C10 -4°; C9-C10-C11-C12 124°,0.73

**C=CCc1cccc(/C=C\CC#N)c1**

conformer,shape,ΔE (kcal/mol)
1,C1-C2-C3-C4 -4°; C2-C3-C4-C5 95°; C7-C8-C9-C10 -139°; C9-C10-C11-C12 -103°,0.00
2,C1-C2-C3-C4 112°; C2-C3-C4-C5 122°; C7-C8-C9-C10 138°; C9-C10-C11-C12 101°,0.16
3,C1-C2-C3-C4 1°; C2-C3-C4-C5 84°; C7-C8-C9-C10 137°; C9-C10-C11-C12 103°,0.32
4,C1-C2-C3-C4 -1°; C2-C3-C4-C5 88°; C7-C8-C9-C10 -45°; C9-C10-C11-C12 105°,0.43
5,C1-C2-C3-C4 120°; C2-C3-C4-C5 -57°; C7-C8-C9-C10 -42°; C9-C10-C11-C12 103°,0.53